Computed forces (±0.9 kJ/mol/Å), one bond to hydrogen stretched or pressed. Atoms in the order of the SMILES, hydrogens last

molecule,bond,relaxed length (Å),length (Å),"force on H, away from its neighbour (kJ/mol/Å)",energy above the relaxed shape (kJ/mol)
C=C(C)CC(OC)(OC)OC(C)=O,C9–H24,1.089,0.957,618.5,35.5
N=C(C[C@@H]1CO1)OCB(O)O,C5–H16,1.082,1.297,-394.6,52.3